**Enthalpies of isomers, computed (gas phase, 298.15 K, machine-learned potential, ±1.4 kJ/mol)**

C14H14BrFN6O2:

{"isomer": "N#CO[C@@H](F)[C@@H](Br)[C@H]1N[C@@H]1COc1ccnc2cnc(CN)nc12", "relative_enthalpy_kj_per_mol": 0}
{"isomer": "N#CO[C@@H](F)[C@@H](Br)[C@H]1N[C@H]1COc1ccnc2cnc(CN)nc12", "relative_enthalpy_kj_per_mol": 1}
{"isomer": "N#CO[C@@H](F)[C@H](Br)[C@@H]1N[C@@H]1COc1ccnc2cnc(CN)nc12", "relative_enthalpy_kj_per_mol": 1}
{"isomer": "N#CO[C@@H](F)[C@@H](Br)[C@@H]1N[C@H]1COc1ccnc2cnc(CN)nc12", "relative_enthalpy_kj_per_mol": 2}

C6H13NO4S:

{"isomer": "CS(=O)(=O)C[C@@H](CN)CC(=O)O", "relative_enthalpy_kj_per_mol": 0}
{"isomer": "CC(=O)OC[C@@H](CN)S(C)(=O)=O", "relative_enthalpy_kj_per_mol": 39}

C15H18N6O2:

{"isomer": "C=C(C=O)[C@@]1(C#CNC(=O)N[C@H]2Cc3n[nH]nc32)CC[C@@H]1CN", "relative_enthalpy_kj_per_mol": 13}
{"isomer": "C=C(C=O)[C@@]1(C#CNC(=O)N[C@@H]2Cc3n[nH]nc32)CC[C@H]1CN", "relative_enthalpy_kj_per_mol": 21}
{"isomer": "C=C(C=O)[C@@]1(C#CNC(=O)N[C@H]2Cc3n[nH]nc32)CC[C@H]1CN", "relative_enthalpy_kj_per_mol": 20}
{"isomer": "C=C(C=O)[C@@]1(C#CNC(=O)N[C@@H]2Cc3n[nH]nc32)CC[C@@H]1CN", "relative_enthalpy_kj_per_mol": 0}

C10H18ClN7O:

{"isomer": "CNCN(C)[C@@]1(OC)c2nnc(N)nc2[C@@]1(N)CCl", "relative_enthalpy_kj_per_mol": 5}
{"isomer": "CNCN(C)[C@@]1(OC)c2nnc(N)nc2[C@]1(N)CCl", "relative_enthalpy_kj_per_mol": 0}